(AgI)6 clusters by shape (from a machine-learned potential, ±0.017 eV), computed:

shape: flat sheet, six-sided drum, flat ring
neighbours per atom: 2.3, 3.0, 2.0
length × width × height (Å): 11.9 × 4.7 × 0.1, 6.0 × 5.3 × 3.4, 10.3 × 9.1 × 0.1
energy above the lowest (eV): 0.82, 0.00, 1.53

Lowest (Å):
atom,x,y,z
Ag,1.007,0.279,-1.721
I,-1.841,2.482,1.513
Ag,0.724,1.984,0.875
I,-2.466,-2.005,1.275
Ag,-1.785,0.576,-0.384
I,2.240,-2.541,-1.005
I,1.741,0.344,3.357
Ag,-0.624,-0.302,2.251
I,2.866,1.957,-0.749
Ag,-0.309,-2.039,-0.325
I,-1.334,-0.409,-2.844
Ag,2.182,-0.638,0.894

(SrO)15 clusters by shape (from a machine-learned potential, ±0.017 eV):

| shape | neighbours per atom | length × width × height (Å) | energy above the lowest of the shapes tried (eV) |
| --- | --- | --- | --- |
| stack of 3 rings of 10 atoms | 3.3 | 8.0 × 7.6 × 4.8 | 4.78 |
| stack of 5 rings of 6 atoms | 3.6 | 9.7 × 4.9 × 4.3 | 0.86 |
| block of 2 × 3 × 5 atoms | 3.9 | 9.9 × 5.0 × 2.6 | 0.00 |

Lowest (Å):
atom,x,y,z
Sr,0.121,0.297,0.492
O,0.175,0.227,2.851
Sr,0.085,0.171,5.312
O,0.169,0.228,7.773
Sr,0.109,0.300,10.132
O,0.158,2.667,0.439
Sr,0.055,2.669,2.893
O,0.140,2.669,5.311
Sr,0.049,2.670,7.730
O,0.147,2.669,10.183
Sr,0.142,5.037,0.490
O,0.198,5.109,2.850
Sr,0.109,5.168,5.311
O,0.192,5.110,7.772
Sr,0.132,5.038,10.132
O,2.338,0.307,0.530
Sr,2.596,0.167,2.864
O,2.423,0.225,5.315
Sr,2.589,0.166,7.766
O,2.327,0.309,10.099
Sr,2.630,2.656,0.370
O,2.594,2.657,2.836
Sr,2.685,2.657,5.315
O,2.587,2.657,7.793
Sr,2.620,2.657,10.258
O,2.360,5.007,0.529
Sr,2.619,5.146,2.862
O,2.446,5.091,5.314
Sr,2.613,5.148,7.766
O,2.349,5.008,10.098